## Bond dissociation enthalpies, computed (gas phase, 298.15 K, machine-learned potential, ±0.03 eV)

### N#CCC(Cc1ccccc1)c1ccccc1

{"bond": "C-C", "radicals_formed": "N#CC[CH]c1ccccc1 + benzyl radical, [CH2]c1ccccc1", "bond_dissociation_enthalpy_ev": 2.937}
{"bond": "C-C", "radicals_formed": "[CH2]C#N + [CH](Cc1ccccc1)c1ccccc1", "bond_dissociation_enthalpy_ev": 3.155}
{"bond": "C-H", "radicals_formed": "N#CC[C](Cc1ccccc1)c1ccccc1 + hydrogen atom, [H]", "bond_dissociation_enthalpy_ev": 3.889}
{"bond": "C-H", "radicals_formed": "N#CCC([CH]c1ccccc1)c1ccccc1 + hydrogen atom, [H]", "bond_dissociation_enthalpy_ev": 3.923}
{"bond": "C-H", "radicals_formed": "N#C[CH]C(Cc1ccccc1)c1ccccc1 + hydrogen atom, [H]", "bond_dissociation_enthalpy_ev": 4.059}
{"bond": "C-C", "radicals_formed": "N#CC[CH]Cc1ccccc1 + phenyl radical, [c]1ccccc1", "bond_dissociation_enthalpy_ev": 4.469}
{"bond": "C-C", "radicals_formed": "[CH2]C(CC#N)c1ccccc1 + phenyl radical, [c]1ccccc1", "bond_dissociation_enthalpy_ev": 4.524}
{"bond": "C-H", "radicals_formed": "N#CCC(Cc1ccccc1)c1[c]cccc1 + hydrogen atom, [H]", "bond_dissociation_enthalpy_ev": 4.852}
{"bond": "C-H", "radicals_formed": "N#CCC(Cc1c[c]ccc1)c1ccccc1 + hydrogen atom, [H]", "bond_dissociation_enthalpy_ev": 4.887}
{"bond": "C-H", "radicals_formed": "N#CCC(Cc1ccccc1)c1c[c]ccc1 + hydrogen atom, [H]", "bond_dissociation_enthalpy_ev": 4.889}
{"bond": "C-H", "radicals_formed": "N#CCC(Cc1cc[c]cc1)c1ccccc1 + hydrogen atom, [H]", "bond_dissociation_enthalpy_ev": 4.898}
{"bond": "C-H", "radicals_formed": "N#CCC(Cc1ccccc1)c1cc[c]cc1 + hydrogen atom, [H]", "bond_dissociation_enthalpy_ev": 4.898}
{"bond": "C-H", "radicals_formed": "N#CCC(Cc1[c]cccc1)c1ccccc1 + hydrogen atom, [H]", "bond_dissociation_enthalpy_ev": 4.902}
{"bond": "C-C", "radicals_formed": "[C]#N + [CH2]C(Cc1ccccc1)c1ccccc1", "bond_dissociation_enthalpy_ev": 5.267}

### N#CCC(S)c1ccccc1

{"bond": "C-S", "radicals_formed": "N#CC[CH]c1ccccc1 + sulfanyl radical, [SH]", "bond_dissociation_enthalpy_ev": 2.731}
{"bond": "C-C", "radicals_formed": "[CH2]C#N + S[CH]c1ccccc1", "bond_dissociation_enthalpy_ev": 2.881}
{"bond": "C-H", "radicals_formed": "N#CC[C](S)c1ccccc1 + hydrogen atom, [H]", "bond_dissociation_enthalpy_ev": 3.706}
{"bond": "S-H", "radicals_formed": "N#CCC([S])c1ccccc1 + hydrogen atom, [H]", "bond_dissociation_enthalpy_ev": 3.815}
{"bond": "C-H", "radicals_formed": "N#C[CH]C(S)c1ccccc1 + hydrogen atom, [H]", "bond_dissociation_enthalpy_ev": 4.040}
{"bond": "C-C", "radicals_formed": "N#CC[CH]S + phenyl radical, [c]1ccccc1", "bond_dissociation_enthalpy_ev": 4.198}
{"bond": "C-H", "radicals_formed": "N#CCC(S)c1[c]cccc1 + hydrogen atom, [H]", "bond_dissociation_enthalpy_ev": 4.879}
{"bond": "C-H", "radicals_formed": "N#CCC(S)c1c[c]ccc1 + hydrogen atom, [H]", "bond_dissociation_enthalpy_ev": 4.898}
{"bond": "C-H", "radicals_formed": "N#CCC(S)c1cc[c]cc1 + hydrogen atom, [H]", "bond_dissociation_enthalpy_ev": 4.906}
{"bond": "C-C", "radicals_formed": "[C]#N + [CH2]C(S)c1ccccc1", "bond_dissociation_enthalpy_ev": 5.210}

### N#Cc1ccc(C(C#N)c2ccccc2)cc1

{"bond": "C-H", "radicals_formed": "N#C[C](c1ccccc1)c1ccc(C#N)cc1 + hydrogen atom, [H]", "bond_dissociation_enthalpy_ev": 3.316}
{"bond": "C-C", "radicals_formed": "N#Cc1cc[c]cc1 + N#C[CH]c1ccccc1", "bond_dissociation_enthalpy_ev": 3.586}
{"bond": "C-C", "radicals_formed": "N#C[CH]c1ccc(C#N)cc1 + phenyl radical, [c]1ccccc1", "bond_dissociation_enthalpy_ev": 3.606}
{"bond": "C-C", "radicals_formed": "N#Cc1ccc([CH]c2ccccc2)cc1 + [C]#N", "bond_dissociation_enthalpy_ev": 4.306}
{"bond": "C-H", "radicals_formed": "N#Cc1ccc(C(C#N)c2[c]cccc2)cc1 + hydrogen atom, [H]", "bond_dissociation_enthalpy_ev": 4.885}
{"bond": "C-H", "radicals_formed": "N#Cc1ccc(C(C#N)c2c[c]ccc2)cc1 + hydrogen atom, [H]", "bond_dissociation_enthalpy_ev": 4.902}
{"bond": "C-H", "radicals_formed": "N#Cc1ccc(C(C#N)c2cc[c]cc2)cc1 + hydrogen atom, [H]", "bond_dissociation_enthalpy_ev": 4.913}
{"bond": "C-H", "radicals_formed": "N#Cc1c[c]c(C(C#N)c2ccccc2)cc1 + hydrogen atom, [H]", "bond_dissociation_enthalpy_ev": 4.930}
{"bond": "C-H", "radicals_formed": "N#Cc1[c]cc(C(C#N)c2ccccc2)cc1 + hydrogen atom, [H]", "bond_dissociation_enthalpy_ev": 4.961}
{"bond": "C-C", "radicals_formed": "[C]#N + N#CC(c1cc[c]cc1)c1ccccc1", "bond_dissociation_enthalpy_ev": 5.781}